## Interaction energies, computed (isolated molecules, molecules kept rigid in the shapes that they have in contact, zero with the same shapes far apart, ±0.004 eV)

### C#C[C@@H](C)CO and CS, C···S

{"distance_angstrom": 3.30, "energy_ev": -0.080}
{"distance_angstrom": 3.50, "energy_ev": -0.131}
{"distance_angstrom": 3.70, "energy_ev": -0.143}
{"distance_angstrom": 3.90, "energy_ev": -0.136}
{"distance_angstrom": 4.10, "energy_ev": -0.121}
{"distance_angstrom": 4.40, "energy_ev": -0.094}
{"distance_angstrom": 4.70, "energy_ev": -0.071}
{"distance_angstrom": 5.20, "energy_ev": -0.043}
{"distance_angstrom": 5.70, "energy_ev": -0.026}
{"distance_angstrom": 6.70, "energy_ev": -0.010}
{"distance_angstrom": 7.70, "energy_ev": -0.004}
{"distance_angstrom": 9.70, "energy_ev": -0.001}

### C=C(C)/C=N/N and CCl, N···Cl

{"distance_angstrom": 3.17, "energy_ev": -0.120}
{"distance_angstrom": 3.37, "energy_ev": -0.184}
{"distance_angstrom": 3.57, "energy_ev": -0.200}
{"distance_angstrom": 3.77, "energy_ev": -0.190}
{"distance_angstrom": 3.97, "energy_ev": -0.171}
{"distance_angstrom": 4.27, "energy_ev": -0.136}
{"distance_angstrom": 4.57, "energy_ev": -0.105}
{"distance_angstrom": 5.07, "energy_ev": -0.067}
{"distance_angstrom": 5.57, "energy_ev": -0.043}
{"distance_angstrom": 6.57, "energy_ev": -0.020}
{"distance_angstrom": 7.57, "energy_ev": -0.011}
{"distance_angstrom": 9.57, "energy_ev": -0.004}

### C=CP and c1ccsc1, P···S

{"distance_angstrom": 3.79, "energy_ev": -0.083}
{"distance_angstrom": 3.99, "energy_ev": -0.131}
{"distance_angstrom": 4.19, "energy_ev": -0.143}
{"distance_angstrom": 4.39, "energy_ev": -0.136}
{"distance_angstrom": 4.59, "energy_ev": -0.121}
{"distance_angstrom": 4.89, "energy_ev": -0.096}
{"distance_angstrom": 5.19, "energy_ev": -0.074}
{"distance_angstrom": 5.69, "energy_ev": -0.046}
{"distance_angstrom": 6.19, "energy_ev": -0.029}
{"distance_angstrom": 7.19, "energy_ev": -0.013}
{"distance_angstrom": 8.19, "energy_ev": -0.006}
{"distance_angstrom": 10.19, "energy_ev": -0.002}

### C=CCC(=N)N and COC=O, H···O

{"distance_angstrom": 1.63, "energy_ev": -0.117}
{"distance_angstrom": 1.83, "energy_ev": -0.266}
{"distance_angstrom": 2.03, "energy_ev": -0.299}
{"distance_angstrom": 2.23, "energy_ev": -0.282}
{"distance_angstrom": 2.43, "energy_ev": -0.247}
{"distance_angstrom": 2.73, "energy_ev": -0.190}
{"distance_angstrom": 3.03, "energy_ev": -0.141}
{"distance_angstrom": 3.53, "energy_ev": -0.085}
{"distance_angstrom": 4.03, "energy_ev": -0.051}
{"distance_angstrom": 5.03, "energy_ev": -0.020}
{"distance_angstrom": 6.03, "energy_ev": -0.009}
{"distance_angstrom": 8.03, "energy_ev": -0.003}